**Calculated tautomers (gas phase, 298.15 K, ±0.011 to 0.04 eV)**

| tautomer A | tautomer B | ΔH (A to B) (eV) | ΔG (A to B) (eV) |
| --- | --- | --- | --- |
| Fc1c(C(F)CC=C2C=NC(C(F)(F)F)=CN2)n[nH]c1Br | Fc1c(C(F)CCc2cnc(C(F)(F)F)cn2)n[nH]c1Br | -0.652 | -0.636 |
| Fc1c(Br)n[nH]c1C(F)CCc1cnc(C(F)(F)F)cn1 | Fc1c(C(F)CCc2cnc(C(F)(F)F)cn2)n[nH]c1Br | 0.053 | 0.054 |
| Fc1c(Br)n[nH]c1C(F)CC=C1C=NC(C(F)(F)F)=CN1 | Fc1c(C(F)CCc2cnc(C(F)(F)F)cn2)n[nH]c1Br | -0.679 | -0.667 |
| C#CC=CS | C#CCC=S | 0.301 | 0.284 |
| C=C(O)Oc1ccc(-c2ccccc2)s1 | CC(=O)Oc1ccc(-c2ccccc2)s1 | -1.126 | -1.140 |
| [N-]=[N+]=NC=C(O)CS | [N-]=[N+]=NCC(=O)CS | -0.195 | -0.198 |
| [N-]=[N+]=NCC(O)=CS | [N-]=[N+]=NCC(=O)CS | -0.231 | -0.248 |
| [N-]=[N+]=NCC(O)C=S | [N-]=[N+]=NCC(=O)CS | -0.495 | -0.514 |
| CC(O)=Nc1cccc(C(=O)OCC(F)(F)F)c1 | CC(=O)Nc1cccc(C(=O)OCC(F)(F)F)c1 | -0.428 | -0.452 |
| C=C(O)Nc1cccc(C(=O)OCC(F)(F)F)c1 | CC(=O)Nc1cccc(C(=O)OCC(F)(F)F)c1 | -1.052 | -1.082 |
| O=C(O)C1CC(CO)=C(O)O1 | O=C1OC(C(=O)O)CC1CO | -1.070 | -1.030 |
| O=C1OC(=C(O)O)CC1CO | O=C1OC(C(=O)O)CC1CO | -1.039 | -1.000 |
| C=CC1=CC(CC)=CC(=CC)N1 | C=Cc1cc(CC)cc(CC)n1 | -0.880 | -0.858 |
| OC(O)=C1COC(Cc2ccccc2)C1 | O=C(O)C1COC(Cc2ccccc2)C1 | -1.092 | -1.037 |
| O=C1CC(=C(O)O)CN1S | O=C(O)C1CC(=O)N(S)C1 | -1.094 | -1.045 |
| OC1=CC(=C(O)O)CN1S | O=C(O)C1CC(=O)N(S)C1 | -1.893 | -1.889 |
| O=C(O)C1C=C(O)N(S)C1 | O=C(O)C1CC(=O)N(S)C1 | -0.928 | -0.948 |
| OC(O)=CC(O)Cl | O=C(O)CC(O)Cl | -1.007 | -0.993 |
| OC(=CC(F)(F)F)c1cccc(Br)c1 | O=C(CC(F)(F)F)c1cccc(Br)c1 | -0.365 | -0.371 |
| COC(O)=C1CC=CCC1 | COC(=O)C1CC=CCC1 | -1.208 | -1.186 |